**Conformers (calculated, gas phase, atoms numbered as in the SMILES, hydrogens last, machine-learned potential, ±0.004 eV)**

CS[C@H]1CCC[C@H](Br)C1

conformer	shape	energy above the lowest (eV)
1	C1-S2-C3-C4 164°; S2 on C3 equatorial; Br8 on C7 axial	0.000
2	C1-S2-C3-C4 165°; S2 on C3 axial; Br8 on C7 equatorial	0.016
3	C1-S2-C3-C4 71°; S2 on C3 axial; Br8 on C7 equatorial	0.025
4	C1-S2-C3-C4 -59°; S2 on C3 equatorial; Br8 on C7 axial	0.034
5	C1-S2-C3-C4 -42°; S2 on C3 axial; Br8 on C7 equatorial	0.216

CS[C@H]1CCC[C@H](C(=O)N=[N+]=[N-])C1

conformer	shape	energy above the lowest (eV)
1	C1-S2-C3-C4 167°; C6-C7-C8-O9 -128°; C7-C8-N10-N11 178°; S2 on C3 equatorial; C8 on C7 axial	0.000
2	C1-S2-C3-C4 166°; C6-C7-C8-O9 -111°; C7-C8-N10-N11 -178°; S2 on C3 axial; C8 on C7 equatorial	0.002
3	C1-S2-C3-C4 69°; C6-C7-C8-O9 -105°; C7-C8-N10-N11 -178°; S2 on C3 axial; C8 on C7 equatorial	0.012
4	C1-S2-C3-C4 70°; C6-C7-C8-O9 -122°; C7-C8-N10-N11 180°; S2 on C3 equatorial; C8 on C7 axial	0.018
5	C1-S2-C3-C4 66°; C6-C7-C8-O9 -16°; C7-C8-N10-N11 178°; S2 on C3 axial; C8 on C7 equatorial	0.023

CS[C@H]1CCC[C@@H](C(=O)N=[N+]=[N-])C1

conformer	shape	energy above the lowest (eV)
1	C1-S2-C3-C4 169°; C6-C7-C8-O9 16°; C7-C8-N10-N11 -178°; S2 on C3 equatorial; C8 on C7 equatorial	0.000
2	C1-S2-C3-C4 172°; C6-C7-C8-O9 108°; C7-C8-N10-N11 178°; S2 on C3 equatorial; C8 on C7 equatorial	0.008
3	C1-S2-C3-C4 69°; C6-C7-C8-O9 20°; C7-C8-N10-N11 -177°; S2 on C3 equatorial; C8 on C7 equatorial	0.012
4	C1-S2-C3-C4 67°; C6-C7-C8-O9 102°; C7-C8-N10-N11 177°; S2 on C3 equatorial; C8 on C7 equatorial	0.014
5	C1-S2-C3-C4 -61°; C6-C7-C8-O9 26°; C7-C8-N10-N11 -177°; S2 on C3 equatorial; C8 on C7 equatorial	0.026

CS[C@H]1CCC[C@H](C(=O)O)C1

conformer	shape	energy above the lowest (eV)
1	C1-S2-C3-C4 168°; C6-C7-C8-O9 -130°; C7-C8-O10-H23 178°; S2 on C3 equatorial; C8 on C7 axial	0.000
2	C1-S2-C3-C4 168°; C6-C7-C8-O9 10°; C7-C8-O10-H23 -178°; S2 on C3 equatorial; C8 on C7 axial	0.010
3	C1-S2-C3-C4 70°; C6-C7-C8-O9 -124°; C7-C8-O10-H23 179°; S2 on C3 equatorial; C8 on C7 axial	0.020
4	C1-S2-C3-C4 -60°; C6-C7-C8-O9 -125°; C7-C8-O10-H23 179°; S2 on C3 equatorial; C8 on C7 axial	0.045
5	C1-S2-C3-C4 -62°; C6-C7-C8-O9 8°; C7-C8-O10-H23 -178°; S2 on C3 equatorial; C8 on C7 axial	0.050

CS[C@H]1CCC[C@@H](C(=O)O)C1

conformer	shape	energy above the lowest (eV)
1	C1-S2-C3-C4 168°; C6-C7-C8-O9 14°; C7-C8-O10-H23 -178°; S2 on C3 equatorial; C8 on C7 equatorial	0.000
2	C1-S2-C3-C4 172°; C6-C7-C8-O9 111°; C7-C8-O10-H23 179°; S2 on C3 equatorial; C8 on C7 equatorial	0.006
3	C1-S2-C3-C4 71°; C6-C7-C8-O9 15°; C7-C8-O10-H23 -178°; S2 on C3 equatorial; C8 on C7 equatorial	0.011
4	C1-S2-C3-C4 68°; C6-C7-C8-O9 106°; C7-C8-O10-H23 178°; S2 on C3 equatorial; C8 on C7 equatorial	0.013
5	C1-S2-C3-C4 -68°; C6-C7-C8-O9 105°; C7-C8-O10-H23 178°; S2 on C3 equatorial; C8 on C7 equatorial	0.022

CS[C@H]1CCC[C@H](C(C)(C)C)C1

conformer	shape	energy above the lowest (eV)
1	C1-S2-C3-C4 167°; C6-C7-C8-C9 175°; S2 on C3 axial; C8 on C7 equatorial	0.000
2	C1-S2-C3-C4 71°; C6-C7-C8-C9 175°; S2 on C3 axial; C8 on C7 equatorial	0.002
3	C1-S2-C3-C4 166°; C6-C7-C8-C9 -72°	0.163
4	C1-S2-C3-C4 -37°; C6-C7-C8-C9 -62°; S2 on C3 axial; C8 on C7 equatorial	0.182
5	C1-S2-C3-C4 74°; C6-C7-C8-C9 67°	0.186